Bonds broken and formed (computed, gas phase, 298.15 K, bond dissociation enthalpies in kcal/mol, ±0.5 kcal/mol)

difluoromethylcyclopentane, FC(F)C1CCCC1 + hydrogen, [H][H] → FCF + cyclopentane, C1CCCC1
Broken: C-C in difluoromethylcyclopentane, FC(F)C1CCCC1 92.7, H-H in hydrogen, [H][H] 104.1
Formed: C-H in FCF 101.6, C-H in cyclopentane, C1CCCC1 96.1
ΔH = 196.8 - 197.7 = -0.9 kcal/mol

FC1CC(S)CO1 + hydrogen chloride, Cl → SC1COC(Cl)C1 + hydrogen fluoride, F
Broken: C-F in FC1CC(S)CO1 116.9, Cl-H in hydrogen chloride, Cl 103.0
Formed: C-Cl in SC1COC(Cl)C1 82.8, F-H in hydrogen fluoride, F 136.3
ΔH = 219.9 - 219.1 = 0.8 kcal/mol

O=C(O)c1cncs1 + chlorine, ClCl → O=C(O)c1scnc1Cl + hydrogen chloride, Cl
Broken: C-H in O=C(O)c1cncs1 115.4, Cl-Cl in chlorine, ClCl 57.8
Formed: C-Cl in O=C(O)c1scnc1Cl 95.6, H-Cl in hydrogen chloride, Cl 103.0
ΔH = 173.2 - 198.6 = -25.4 kcal/mol

Oc1cc2cccc(C(F)(F)F)c2[nH]1 + ammonia, N → Nc1cccc2cc(O)[nH]c12 + fluoroform, FC(F)F
Broken: C-C in Oc1cc2cccc(C(F)(F)F)c2[nH]1 112.3, N-H in ammonia, N 107.2
Formed: C-N in Nc1cccc2cc(O)[nH]c12 103.6, C-H in fluoroform, FC(F)F 106.6
ΔH = 219.5 - 210.2 = 9.3 kcal/mol

CCC1CCC(S)CC1C1CC1 + chloromethane, CCl → methane, C + SC1CCC(CCCl)C(C2CC2)C1
Broken: H-C in CCC1CCC(S)CC1C1CC1 100.8, C-Cl in chloromethane, CCl 83.6
Formed: H-C in methane, C 104.7, C-Cl in SC1CCC(CCCl)C(C2CC2)C1 84.3
ΔH = 184.4 - 189.0 = -4.6 kcal/mol

CC(=O)C(F)F + ammonia, N → NF + CC(=O)CF
Broken: F-C in CC(=O)C(F)F 108.2, N-H in ammonia, N 107.2
Formed: F-N in NF 69.7, C-H in CC(=O)CF 91.0
ΔH = 215.4 - 160.7 = 54.7 kcal/mol

C#CCC#CCCO + hydrogen sulfide, S → C#CCS + (2-hydroxyethyl)acetylene, C#CCCO
Broken: C-C in C#CCC#CCCO 110.5, S-H in hydrogen sulfide, S 90.9
Formed: C-S in C#CCS 61.5, C-H in (2-hydroxyethyl)acetylene, C#CCCO 133.1
ΔH = 201.4 - 194.6 = 6.8 kcal/mol

isopropenylbenzene, C=C(C)c1ccccc1 + hydrogen peroxide, OO → water, O + C=C(C)c1ccccc1O
Broken: H-C in isopropenylbenzene, C=C(C)c1ccccc1 111.3, O-O in hydrogen peroxide, OO 50.1
Formed: H-O in water, O 118.6, C-O in C=C(C)c1ccccc1O 111.2
ΔH = 161.4 - 229.8 = -68.4 kcal/mol